## Bond dissociation enthalpy by substituent, computed (gas phase, 298.15 K, machine-learned potential, ±0.5 kcal/mol)

substituent: molecule; product; bond dissociation enthalpy (kcal/mol)
methylthio: CSC(NC(C)=O)NC(=O)c1ccccc1; CSC([NH])NC(C)=O + O=[C]c1ccccc1; 95.4
chloro: CC(=O)NC(Cl)NC(=O)c1ccccc1; CC(=O)NC([NH])Cl + O=[C]c1ccccc1; 95.9
hydroxymethyl: CC(=O)NC(CO)NC(=O)c1ccccc1; CC(=O)NC([NH])CO + O=[C]c1ccccc1; 100.5
formyl: CC(=O)NC(C=O)NC(=O)c1ccccc1; CC(=O)NC([NH])C=O + O=[C]c1ccccc1; 99.0
cyclopropyl: CC(=O)NC(NC(=O)c1ccccc1)C1CC1; CC(=O)NC([NH])C1CC1 + O=[C]c1ccccc1; 96.9
methoxycarbonyl: COC(=O)C(NC(C)=O)NC(=O)c1ccccc1; COC(=O)C([NH])NC(C)=O + O=[C]c1ccccc1; 99.1
ethynyl: C#CC(NC(C)=O)NC(=O)c1ccccc1; C#CC([NH])NC(C)=O + O=[C]c1ccccc1; 97.5
amino: CC(=O)NC(N)NC(=O)c1ccccc1; CC(=O)NC([NH])N + O=[C]c1ccccc1; 96.8
hydroxy: CC(=O)NC(O)NC(=O)c1ccccc1; CC(=O)NC([NH])O + O=[C]c1ccccc1; 97.2
methoxy: COC(NC(C)=O)NC(=O)c1ccccc1; COC([NH])NC(C)=O + O=[C]c1ccccc1; 97.5
carbamoyl: CC(=O)NC(NC(=O)c1ccccc1)C(N)=O; CC(=O)NC([NH])C(N)=O + O=[C]c1ccccc1; 97.7
acetoxy: CC(=O)NC(NC(=O)c1ccccc1)OC(C)=O; CC(=O)NC([NH])OC(C)=O + O=[C]c1ccccc1; 99.0
dimethylamino: CC(=O)NC(NC(=O)c1ccccc1)N(C)C; CC(=O)NC([NH])N(C)C + O=[C]c1ccccc1; 97.6
methyl: CC(=O)NC(C)NC(=O)c1ccccc1; CC(=O)NC(C)[NH] + O=[C]c1ccccc1; 97.0
acetamido: CC(=O)NC(NC(C)=O)NC(=O)c1ccccc1; CC(=O)NC([NH])NC(C)=O + O=[C]c1ccccc1; 98.2
trifluoromethyl: CC(=O)NC(NC(=O)c1ccccc1)C(F)(F)F; CC(=O)NC([NH])C(F)(F)F + O=[C]c1ccccc1; 96.8
nitro: CC(=O)NC(NC(=O)c1ccccc1)[N+](=O)[O-]; CC(=O)NC([NH])[N+](=O)[O-] + O=[C]c1ccccc1; 96.9
ethyl: CCC(NC(C)=O)NC(=O)c1ccccc1; CCC([NH])NC(C)=O + O=[C]c1ccccc1; 97.3
H: CC(=O)NCNC(=O)c1ccccc1; CC(=O)NC[NH] + O=[C]c1ccccc1; 99.1
tert-butyl: CC(=O)NC(NC(=O)c1ccccc1)C(C)(C)C; CC(=O)NC([NH])C(C)(C)C + O=[C]c1ccccc1; 96.4
fluoro: CC(=O)NC(F)NC(=O)c1ccccc1; CC(=O)NC([NH])F + O=[C]c1ccccc1; 97.8
methylsulfonyl: CC(=O)NC(NC(=O)c1ccccc1)S(C)(=O)=O; CC(=O)NC([NH])S(C)(=O)=O + O=[C]c1ccccc1; 95.6
acetyl: CC(=O)NC(NC(=O)c1ccccc1)C(C)=O; CC(=O)NC([NH])C(C)=O + O=[C]c1ccccc1; 98.3
cyano: CC(=O)NC(C#N)NC(=O)c1ccccc1; CC(=O)NC([NH])C#N + O=[C]c1ccccc1; 98.1
isopropyl: CC(=O)NC(NC(=O)c1ccccc1)C(C)C; CC(=O)NC([NH])C(C)C + O=[C]c1ccccc1; 97.6
vinyl: C=CC(NC(C)=O)NC(=O)c1ccccc1; C=CC([NH])NC(C)=O + O=[C]c1ccccc1; 97.4
aminomethyl: CC(=O)NC(CN)NC(=O)c1ccccc1; CC(=O)NC([NH])CN + O=[C]c1ccccc1; 95.4
mercapto: CC(=O)NC(S)NC(=O)c1ccccc1; CC(=O)NC([NH])S + O=[C]c1ccccc1; 95.1
carboxy: CC(=O)NC(NC(=O)c1ccccc1)C(=O)O; CC(=O)NC([NH])C(=O)O + O=[C]c1ccccc1; 99.2

H: COCCCl; [CH2]OCCCl + [H]; 96.7
allyl: C=CCCOCCCl; C=CC[CH]OCCCl + [H]; 95.7
cyano: N#CCOCCCl; N#C[CH]OCCCl + [H]; 87.3
hydroxymethyl: OCCOCCCl; OC[CH]OCCCl + [H]; 96.3
dimethylphosphino: CP(C)COCCCl; CP(C)[CH]OCCCl + [H]; 92.2
trimethylsilyl: C[Si](C)(C)COCCCl; C[Si](C)(C)[CH]OCCCl + [H]; 91.0

phosphonooxy: NC(=O)CC(O)COP(=O)(O)O; NC(=O)[CH]C(O)COP(=O)(O)O + [H]; 95.3
acetoxy: CC(=O)OCC(O)CC(N)=O; CC(=O)OCC(O)[CH]C(N)=O + [H]; 98.6
phenyl: NC(=O)CC(O)Cc1ccccc1; NC(=O)[CH]C(O)Cc1ccccc1 + [H]; 97.2
methylsulfonyl: CS(=O)(=O)CC(O)CC(N)=O; CS(=O)(=O)CC(O)[CH]C(N)=O + [H]; 97.1
cyclopropyl: NC(=O)CC(O)CC1CC1; NC(=O)[CH]C(O)CC1CC1 + [H]; 96.5
vinyl: C=CCC(O)CC(N)=O; C=CCC(O)[CH]C(N)=O + [H]; 96.5
hydroxymethyl: NC(=O)CC(O)CCO; NC(=O)[CH]C(O)CCO + [H]; 96.8
methylthio: CSCC(O)CC(N)=O; CSCC(O)[CH]C(N)=O + [H]; 97.4
aminomethyl: NCCC(O)CC(N)=O; NCCC(O)[CH]C(N)=O + [H]; 97.2
fluoro: NC(=O)CC(O)CF; NC(=O)[CH]C(O)CF + [H]; 97.0
nitroamino: NC(=O)CC(O)CN[N+](=O)[O-]; NC(=O)[CH]C(O)CN[N+](=O)[O-] + [H]; 97.5
trifluoromethyl: NC(=O)CC(O)CC(F)(F)F; NC(=O)[CH]C(O)CC(F)(F)F + [H]; 97.0
benzyl: NC(=O)CC(O)CCc1ccccc1; NC(=O)[CH]C(O)CCc1ccccc1 + [H]; 94.6
ethyl: CCCC(O)CC(N)=O; CCCC(O)[CH]C(N)=O + [H]; 95.7
mercapto: NC(=O)CC(O)CS; NC(=O)[CH]C(O)CS + [H]; 97.4
carbamoyl: NC(=O)CC(O)CC(N)=O; NC(=O)[CH]C(O)CC(N)=O + [H]; 97.0
azido: [N-]=[N+]=NCC(O)CC(N)=O; [N-]=[N+]=NCC(O)[CH]C(N)=O + [H]; 96.9
amino: NCC(O)CC(N)=O; NCC(O)[CH]C(N)=O + [H]; 96.6
acetyl: CC(=O)CC(O)CC(N)=O; CC(=O)CC(O)[CH]C(N)=O + [H]; 97.5
nitro: NC(=O)CC(O)C[N+](=O)[O-]; NC(=O)[CH]C(O)C[N+](=O)[O-] + [H]; 97.9
cyano: N#CCC(O)CC(N)=O; N#CCC(O)[CH]C(N)=O + [H]; 97.0
methoxycarbonyl: COC(=O)CC(O)CC(N)=O; COC(=O)CC(O)[CH]C(N)=O + [H]; 97.0
ethynyl: C#CCC(O)CC(N)=O; C#CCC(O)[CH]C(N)=O + [H]; 97.2
carboxy: NC(=O)CC(O)CC(=O)O; NC(=O)[CH]C(O)CC(=O)O + [H]; 97.4
H: CC(O)CC(N)=O; CC(O)[CH]C(N)=O + [H]; 96.7
chloro: NC(=O)CC(O)CCl; NC(=O)[CH]C(O)CCl + [H]; 97.0
hydroxy: NC(=O)CC(O)CO; NC(=O)[CH]C(O)CO + [H]; 96.6
acetamido: CC(=O)NCC(O)CC(N)=O; CC(=O)NCC(O)[CH]C(N)=O + [H]; 98.9
formyl: NC(=O)CC(O)CC=O; NC(=O)[CH]C(O)CC=O + [H]; 97.7
dimethylamino: CN(C)CC(O)CC(N)=O; CN(C)CC(O)[CH]C(N)=O + [H]; 96.9
peroxycarboxy: NC(=O)CC(O)CC(=O)OO; NC(=O)[CH]C(O)CC(=O)OO + [H]; 97.4
bromo: NC(=O)CC(O)CBr; NC(=O)[CH]C(O)CBr + [H]; 96.7
isopropyl: CC(C)CC(O)CC(N)=O; CC(C)CC(O)[CH]C(N)=O + [H]; 95.6
methyl: CCC(O)CC(N)=O; CCC(O)[CH]C(N)=O + [H]; 96.6
tert-butyl: CC(C)(C)CC(O)CC(N)=O; CC(C)(C)CC(O)[CH]C(N)=O + [H]; 96.5
methoxy: COCC(O)CC(N)=O; COCC(O)[CH]C(N)=O + [H]; 97.0